Effects of one substituent (computed, isolated molecules, 298.15 K, from a machine-learned potential, ±2 kJ/mol)

Bond dissociation enthalpy

substituent,molecule,product,bond dissociation enthalpy (kJ/mol)
formyl,CC(=O)C(O)CC=O,CC(=O)[CH]O + [CH2]C=O,271.1
H,CC(=O)C(C)O,CC(=O)[CH]O + [CH3],302.4
hydroxy,CC(=O)C(O)CO,CC(=O)[CH]O + [CH2]O,297.7
phenyl,CC(=O)C(O)Cc1ccccc1,CC(=O)[CH]O + [CH2]c1ccccc1,251.1
vinyl,C=CCC(O)C(C)=O,[CH2]C=C + CC(=O)[CH]O,242.3
chloromethyl,CC(=O)C(O)CCCl,CC(=O)[CH]O + [CH2]CCl,302.0
4-chlorophenyl,CC(=O)C(O)Cc1ccc(Cl)cc1,CC(=O)[CH]O + [CH2]c1ccc(Cl)cc1,250.1
methoxycarbonyl,COC(=O)CC(O)C(C)=O,[CH2]C(=O)OC + CC(=O)[CH]O,287.3

Loss of hydrogen from the alcohol

substituent,molecule,product,reaction enthalpy (kJ/mol)
acetoxy,COC(=O)C(O)OC(C)=O,COC(=O)C(=O)OC(C)=O + [H][H],78.8
mercapto,COC(=O)C(O)S,COC(=O)C(=O)S + [H][H],63.9
nitro,COC(=O)C(O)[N+](=O)[O-],COC(=O)C(=O)[N+](=O)[O-] + [H][H],121.7
trifluoromethyl,COC(=O)C(O)C(F)(F)F,COC(=O)C(=O)C(F)(F)F + [H][H],128.8
acetyl,COC(=O)C(O)C(C)=O,COC(=O)C(=O)C(C)=O + [H][H],112.0
isopropyl,COC(=O)C(O)C(C)C,COC(=O)C(=O)C(C)C + [H][H],93.3
cyclopropyl,COC(=O)C(O)C1CC1,COC(=O)C(=O)C1CC1 + [H][H],79.9
benzyl,COC(=O)C(O)Cc1ccccc1,COC(=O)C(=O)Cc1ccccc1 + [H][H],95.0

Oxidation of the sulfur atom with hydrogen peroxide with OO

substituent,molecule,product,reaction enthalpy (kJ/mol)
methoxy,COCSCC(=O)O,COCS(=O)CC(=O)O + O,-208.4
H,CSCC(=O)O,CS(=O)CC(=O)O + O,-224.4
cyclopropyl,O=C(O)CSCC1CC1,O=C(O)CS(=O)CC1CC1 + O,-224.9
acetoxy,CC(=O)OCSCC(=O)O,CC(=O)OCS(=O)CC(=O)O + O,-210.1
aminomethyl,NCCSCC(=O)O,NCCS(=O)CC(=O)O + O,-219.1
amino,NCSCC(=O)O,NCS(=O)CC(=O)O + O,-221.8
tert-butyl,CC(C)(C)CSCC(=O)O,CC(C)(C)CS(=O)CC(=O)O + O,-223.0
methyl,CCSCC(=O)O,CCS(=O)CC(=O)O + O,-225.7